Bonds broken and formed (calculated, isolated molecules, 298.15 K, bond dissociation enthalpies in kcal/mol, ±0.5 kcal/mol)

CC#CC=CCO + hydrogen bromide (Br) -> OCC=CBr + propyne (C#CC); broken C-C in CC#CC=CCO 138.1, Br-H in hydrogen bromide (Br) 87.2; formed C-Br in OCC=CBr 80.1, C-H in propyne (C#CC) 133.4; ΔH 225.3 - 213.5 = 11.8 kcal/mol

CC#CC=CO + chlorine (ClCl) -> hydrogen chloride (Cl) + OC=CC#CCCl; broken H-C in CC#CC=CO 87.3, Cl-Cl in chlorine (ClCl) 57.8; formed H-Cl in hydrogen chloride (Cl) 103.0, C-Cl in OC=CC#CCCl 66.2; ΔH 145.1 - 169.2 = -24.1 kcal/mol

CC(=O)C=CC1CCC1 + ammonia (N) -> aminocyclobutane (NC1CCC1) + C=CC(C)=O; broken C-C in CC(=O)C=CC1CCC1 102.7, N-H in ammonia (N) 107.2; formed C-N in aminocyclobutane (NC1CCC1) 88.5, C-H in C=CC(C)=O 110.5; ΔH 209.9 - 199.0 = 10.9 kcal/mol

CC(=O)C=CCCO + ammonia (N) -> NC(=O)C=CCCO + methane (C); broken C-C in CC(=O)C=CCCO 84.2, N-H in ammonia (N) 107.2; formed C-N in NC(=O)C=CCCO 99.0, C-H in methane (C) 104.7; ΔH 191.4 - 203.7 = -12.3 kcal/mol